# Computed electron affinities of radicals (gas phase, 298.15 K, ±0.03 eV)

{"radical": "Cc1ccc2ccc([NH])nc2c1", "anion": "Cc1ccc2ccc([NH-])nc2c1", "electron_affinity_ev": 2.302}
{"radical": "COC[N]C(=O)NCN(C)C", "anion": "COC[N-]C(=O)NCN(C)C", "electron_affinity_ev": 2.690}
{"radical": "COCNC(=O)[N]CN(C)C", "anion": "COCNC(=O)[N-]CN(C)C", "electron_affinity_ev": 2.751}
{"radical": "CC[CH]C(=O)c1cccc(C)c1", "anion": "CC[CH-]C(=O)c1cccc(C)c1", "electron_affinity_ev": 1.950}
{"radical": "CCOC(Sc1oc(C([O])=O)nc1C=O)B(O)O", "anion": "CCOC(Sc1oc(C(=O)[O-])nc1C=O)B(O)O", "electron_affinity_ev": 4.520}
{"radical": "CCOC(Sc1oc(C(=O)O)nc1C=O)B([O])O", "anion": "CCOC(Sc1oc(C(=O)O)nc1C=O)B([O-])O", "electron_affinity_ev": 4.034}
{"radical": "[CH2]C(=O)C(=O)Cc1cccs1", "anion": "[CH2-]C(=O)C(=O)Cc1cccs1", "electron_affinity_ev": 2.543}
{"radical": "CC(=O)C(=O)[CH]c1cccs1", "anion": "CC(=O)C(=O)[CH-]c1cccs1", "electron_affinity_ev": 2.458}
{"radical": "[CH2]C(=O)Nc1ccc2c(O)c[nH]c2c1", "anion": "[CH2-]C(=O)Nc1ccc2c(O)c[nH]c2c1", "electron_affinity_ev": 1.914}
{"radical": "CC(=O)[N]c1ccc2c(O)c[nH]c2c1", "anion": "CC(=O)[N-]c1ccc2c(O)c[nH]c2c1", "electron_affinity_ev": 2.543}
{"radical": "CC(=O)Nc1ccc2c([O])c[nH]c2c1", "anion": "CC(=O)Nc1ccc2c([O-])c[nH]c2c1", "electron_affinity_ev": 1.726}
{"radical": "CC(=O)Nc1ccc2c(c1)[N]C=C2O", "anion": "CC(=O)Nc1ccc2c(O)c[n-]c2c1", "electron_affinity_ev": 2.320}
{"radical": "CC(C)(C)c1ccc2c(c1)[N]C(C#N)=N2", "anion": "CC(C)(C)c1ccc2nc(C#N)[n-]c2c1", "electron_affinity_ev": 3.826}
{"radical": "COc1ccc(PCB([O])O)cc1", "anion": "COc1ccc(PCB([O-])O)cc1", "electron_affinity_ev": 3.309}
{"radical": "[CH2]C(=O)Nc1cccc(C(=O)OCC=O)c1", "anion": "[CH2-]C(=O)Nc1cccc(C(=O)OCC=O)c1", "electron_affinity_ev": 2.211}
{"radical": "CC(=O)[N]c1cccc(C(=O)OCC=O)c1", "anion": "CC(=O)[N-]c1cccc(C(=O)OCC=O)c1", "electron_affinity_ev": 3.064}
{"radical": "CC(=O)Nc1cccc(C(=O)O[CH]C=O)c1", "anion": "CC(=O)Nc1cccc(C(=O)O[CH-]C=O)c1", "electron_affinity_ev": 2.295}
{"radical": "Cc1ccc(C2[N]C2N(C)C)cc1", "anion": "Cc1ccc(C2[N-]C2N(C)C)cc1", "electron_affinity_ev": 1.570}